**Calculated conformers (isolated molecules, atoms numbered as in the SMILES, hydrogens last, from a machine-learned potential, ±0.1 kcal/mol)**

**CC(C)(C[Si](C)(C)C)c1ccccc1**

conformer: shape, ΔE (kcal/mol)
1: C1-C2-C4-Si5 -73°; C2-C4-Si5-C6 169°; C1-C2-C9-C10 9°, 0.00
2: C1-C2-C4-Si5 -46°; C2-C4-Si5-C6 -168°; C1-C2-C9-C10 -4°, 2.01
3: C1-C2-C4-Si5 71°; C2-C4-Si5-C6 -167°; C1-C2-C9-C10 -64°, 2.48

**CC(C)(C[Si](C)(C)C)c1cncc(O[C@H](C(=O)O)c2nnco2)c1**

1: C1-C2-C4-Si5 -72°; C2-C4-Si5-C6 -72°; C1-C2-C9-C10 7°; C12-C13-O14-C15 170°; C13-O14-C15-C16 -157°, 0.00
2: C1-C2-C4-Si5 -71°; C2-C4-Si5-C6 173°; C1-C2-C9-C10 7°; C12-C13-O14-C15 2°; C13-O14-C15-C16 -76°, 1.92
3: C1-C2-C4-Si5 60°; C2-C4-Si5-C6 42°; C1-C2-C9-C10 6°; C12-C13-O14-C15 -8°; C13-O14-C15-C16 -70°, 1.94
4: C1-C2-C4-Si5 -170°; C2-C4-Si5-C6 -51°; C1-C2-C9-C10 -128°; C12-C13-O14-C15 -3°; C13-O14-C15-C16 -161°, 2.01
5: C1-C2-C4-Si5 -177°; C2-C4-Si5-C6 59°; C1-C2-C9-C10 -122°; C12-C13-O14-C15 178°; C13-O14-C15-C16 -170°, 2.38

**CC(C)(C[Si](C)(C)C)n1nccn1**

1: C1-C2-C4-Si5 -56°; C2-C4-Si5-C6 -162°; C1-C2-N9-N10 -14°, 0.00
2: C1-C2-C4-Si5 167°; C2-C4-Si5-C6 51°; C1-C2-N9-N10 -50°, 0.13
3: C1-C2-C4-Si5 -72°; C2-C4-Si5-C6 168°; C1-C2-N9-N10 -39°, 1.59

**CC(C)(C[Si@](C)(CCO)c1c([C@H](O)Br)[nH]c(Cl)c1Cl)S(N)(=O)=O**

1: C1-C2-C4-Si5 -36°; C2-C4-Si5-C6 -55°; C4-Si5-C7-C8 -80°; Si5-C7-C8-O9 57°; C7-C8-O9-H39 -167°; hydrogen bond O13-H···O22 1.95 Å, 0.00
2: C1-C2-C4-Si5 -66°; C2-C4-Si5-C6 -82°; C4-Si5-C7-C8 -157°; Si5-C7-C8-O9 -54°; C7-C8-O9-H39 85°, 3.02
3: C1-C2-C4-Si5 -178°; C2-C4-Si5-C6 -49°; C4-Si5-C7-C8 -157°; Si5-C7-C8-O9 -53°; C7-C8-O9-H39 -70°, 3.73
4: C1-C2-C4-Si5 83°; C2-C4-Si5-C6 73°; C4-Si5-C7-C8 -77°; Si5-C7-C8-O9 54°; C7-C8-O9-H39 -153°, 4.66
5: C1-C2-C4-Si5 60°; C2-C4-Si5-C6 -71°; C4-Si5-C7-C8 84°; Si5-C7-C8-O9 -55°; C7-C8-O9-H39 -177°, 4.88